## Computed proton affinities (isolated molecules, 298.15 K, from a machine-learned potential, ±0.4 kcal/mol)

### O=C(F)C1CO1

ion formed: atom, proton affinity (kcal/mol)
- O=C(F)C1C[OH+]1: O, 174.0
- [OH+]=C(F)C1CO1: O, 173.3

### O=C([SiH3])C1CO1

- [OH+]=C([SiH3])C1CO1: O, 194.5
- O=C([SiH3])C1C[OH+]1: O, 189.4